Reaction energies (computed, isolated molecules, 298.15 K, ±2 kJ/mol)

| reaction | reaction enthalpy (kJ/mol) | Gibbs energy of reaction (kJ/mol) | log10 K |
| --- | --- | --- | --- |
| CC(C)(C)CON=O + methane (C) → isobutane (CC(C)C) + CCON=O | 19 | 12 | -2.0 |
| CC(C)(C)CON=O + chlorine (ClCl) → CC(C)(CCl)CON=O + hydrogen chloride (Cl) | -123 | -119 | 20.9 |
| CC(C)(C)CON=O + chlorine (ClCl) → CC(C)(C)C(Cl)ON=O + hydrogen chloride (Cl) | -132 | -129 | 22.5 |
| CC(C)(C)CON=O + water (O) → CC(C)(C)CO + O=NO | 23 | 19 | -3.3 |
| OC=CO + water (O) → OCC(O)O | -66 | -17 | 2.9 |
| OC=CO + hydrogen ([H][H]) → ethylene glycol (OCCO) | -103 | -65 | 11.5 |
| OC=CO + 1,3-butadiene (C=CC=C) → OC1CC=CCC1O | -168 | -106 | 18.5 |
| OC=CO + hydrogen chloride (Cl) → OCC(O)Cl | -66 | -18 | 3.2 |
| O=CN(CS)CCCO → O=CCCN(C=O)CS + hydrogen ([H][H]) | 78 | 41 | -7.1 |
| O=CN(CS)CCCO + hydrogen peroxide (OO) → O=C(O)N(CS)CCCO + water (O) | -348 | -340 | 59.6 |
| O=CN(CS)CCCO + water (O) → formic acid (O=CO) + OCCCNCS | 39 | 32 | -5.6 |
| O=CN(CS)CCCO + chlorine (ClCl) → O=CN(CS)CCC(O)Cl + hydrogen chloride (Cl) | -136 | -137 | 23.9 |